Deprotonation enthalpies, computed (isolated molecules, 298.15 K, ±0.02 eV)

COOC1CC(CO)CO1:

ion formed: atom, deprotonation enthalpy (eV)
COOC1CC(C[O-])CO1: O, 15.982

COOC1CC(O)CO1:

COOC1CC([O-])CO1: O, 15.900

COOC1CC(OC(C)=O)CO1:

[CH2-]C(=O)OC1COC(OOC)C1: C, 15.865